## Enthalpies of homolysis, calculated (gas phase, 298.15 K, from a machine-learned potential, ±2 kJ/mol)

### CC(=O)C(=O)CC1CCC1

bond	radicals formed	enthalpy of homolysis (kJ/mol)
C-H	CC(=O)C(=O)CC1[CH]CC1 + [H]	420.3
C-H	CC(=O)C(=O)CC1C[CH]C1 + [H]	418.9
C-H	CC(=O)C(=O)C[C]1CCC1 + [H]	408.2
C-H	[CH2]C(=O)C(=O)CC1CCC1 + [H]	397.9
C-H	CC(=O)C(=O)[CH]C1CCC1 + [H]	373.2
C-C	[CH3] + O=[C]C(=O)CC1CCC1	353.9
C-C	[CH2]C(=O)C(C)=O + [CH]1CCC1	350.2
C-C	CC(=O)[C]=O + [CH2]C1CCC1	349.3
C-C	C[C]=O + O=[C]CC1CCC1	307.5

### CC(=O)C(=O)CC1CO1

bond	radicals formed	enthalpy of homolysis (kJ/mol)
C-H	CC(=O)C(=O)CC1[CH]O1 + [H]	435.2
C-H	CC(=O)C(=O)C[C]1CO1 + [H]	430.3
C-H	[CH2]C(=O)C(=O)CC1CO1 + [H]	399.2
C-H	CC(=O)C(=O)[CH]C1CO1 + [H]	373.2
C-C	[CH2]C(=O)C(C)=O + [CH]1CO1	369.8
C-C	[CH3] + O=[C]C(=O)CC1CO1	358.7
C-C	CC(=O)[C]=O + [CH2]C1CO1	339.3
C-C	C[C]=O + O=[C]CC1CO1	309.4